Electron affinities of radicals, calculated (isolated molecules, 298.15 K, ±0.5 kcal/mol)

radical	anion	electron affinity (kcal/mol)
Cc1ccc(CC=N[O])cc1	Cc1ccc(CC=N[O-])cc1	39.6
N#C[CH]CC=NO	N#C[CH-]CC=NO	40.4
CSCC=N[O]	CSCC=N[O-]	41.1
C[Si](C)(C)C(CC(F)(F)F)=N[O]	C[Si](C)(C)C(CC(F)(F)F)=N[O-]	47.5
N#CCCC=N[O]	N#CCCC=N[O-]	47.5
Cc1ccc(CC(=N[O])B(O)O)cc1	Cc1ccc(CC(=N[O-])B(O)O)cc1	50.4
N#C[CH]C(CC(F)F)=NO	N#C[CH-]C(CC(F)F)=NO	54.6
C[Si](C)(C)C(CS(C)(=O)=O)=N[O]	C[Si](C)(C)C(CS(C)(=O)=O)=N[O-]	56.1
[CH2]S(=O)(=O)CC(=NO)[Si](C)(C)C	[CH2-]S(=O)(=O)CC(=NO)[Si](C)(C)C	56.4
N#CCC(CC(F)F)=N[O]	N#CCC(CC(F)F)=N[O-]	58.3
C[Si](C)(C)CC(C#N)=N[O]	C[Si](C)(C)CC(C#N)=N[O-]	59.6
N#C[CH]C(C=O)=NO	N#C[CH-]C(C=O)=NO	59.7
C[Si](C)(C)C([CH]S(C)(=O)=O)=NO	C[Si](C)(C)C([CH-]S(C)(=O)=O)=NO	60.8
CSCC([O])=NO	CSCC([O-])=NO	61.2
N#CCC(Cc1ccc([N+](=O)[O-])cc1)=N[O]	N#CCC(Cc1ccc([N+](=O)[O-])cc1)=N[O-]	61.3
N#C[CH]C(Cc1ccc([N+](=O)[O-])cc1)=NO	N#C[CH-]C(Cc1ccc([N+](=O)[O-])cc1)=NO	62.1
N#CC(Cc1ccc(C(F)(F)F)cc1)=N[O]	N#CC(Cc1ccc(C(F)(F)F)cc1)=N[O-]	68.9
N#CCC(C=O)=N[O]	N#CCC(C=O)=N[O-]	70.4
Cc1ccc(CC(=NO)B([O])O)cc1	Cc1ccc(CC(=NO)B([O-])O)cc1	86.8